Bonds broken and formed (calculated, isolated molecules, 298.15 K, bond dissociation enthalpies in kJ/mol, ±2 kJ/mol)

C#CCC(O)C(=O)CC1CO1 + BrBr → O=C(Br)CC1CO1 + C#CCC(O)Br: ΔH -44.9 kJ/mol
  broken: C-C in C#CCC(O)C(=O)CC1CO1 341.8, Br-Br in BrBr 192.5
  formed: C-Br in O=C(Br)CC1CO1 290.1, C-Br in C#CCC(O)Br 289.1